# Reaction energies (computed, isolated molecules, 298.15 K, from a machine-learned potential, ±3 kJ/mol)

reaction: type | ΔH (kJ/mol)
CC(=O)CCCC[Si](C)(C)C + [H][H] (hydrogen) → CC(O)CCCC[Si](C)(C)C: hydrogenation of the C=O bond | -51.9
CC(=O)CCCC[Si](C)(C)C + NO (hydroxylamine) → CC(CCCC[Si](C)(C)C)=NO + O (water): oxime formation | -44.3
CC(=O)CCCC[Si](C)(C)C + C#N (hydrogen cyanide) → CC(O)(C#N)CCCC[Si](C)(C)C: addition of hydrogen cyanide to the carbonyl group | -39.6
CC(=O)CCCC[Si](C)(C)C + ClCl (chlorine) → CC(=O)CCCC(Cl)[Si](C)(C)C + Cl (hydrogen chloride): chlorination of a saturated carbon | -127.9
CC(=O)CCCC[Si](C)(C)C + ClCl (chlorine) → CC(=O)CCCC[Si](C)(C)CCl + Cl (hydrogen chloride): chlorination of a saturated carbon | -107.7
CC(=O)CCCC[Si](C)(C)C + CO (methanol) → COC(C)(O)CCCC[Si](C)(C)C: addition of methanol to the carbonyl group | -33.1
CC(=O)CCCC[Si](C)(C)C + C (methane) → CC=O (acetaldehyde) + CCCCC[Si](C)(C)C: exchange of groups with methane | 42.0
CC(=O)CCCC[Si](C)(C)C + CN (methylamine) → CN=C(C)CCCC[Si](C)(C)C + O (water): imine formation with methylamine | 2.2